## Computed tautomeric equilibria (gas phase, 298.15 K, ±0.5 kcal/mol)

tautomer A,tautomer B,ΔH (A to B) (kcal/mol),ΔG (A to B) (kcal/mol),B at equilibrium (%)
CC(C)C1CC(S(C)(=O)=O)OC1=O,CC(C)C1=C(O)OC(S(C)(=O)=O)C1,25.0,24.2,<1
NC(=O)c1nocc1F,N=C(O)c1nocc1F,12.8,13.4,<1
COC(=O)C1C=CCOO1,COC(O)=C1C=CCOO1,17.6,17.3,<1
CC(=O)NCC(N)CN,CC(O)=NCC(N)CN,15.0,15.2,<1
CC(=O)NCC(N)CN,C=C(O)NCC(N)CN,27.2,27.0,<1
CN(C)c1cc(CO)[nH]n1,CN(C)c1cc(CO)n[nH]1,1.4,1.3,10
COCC(=O)N=C[SiH3],COC=C(O)N=C[SiH3],7.5,6.2,<1
O=C1C=CC=CC1C1CC1,Oc1ccccc1C1CC1,-21.6,-20.9,>99
O=C1C=CC=CC1C1CC1,O=C1CC=CC=C1C1CC1,-3.0,-2.9,>99
C=CC1CC(=O)N(CN)C1,C=CC1C=C(O)N(CN)C1,24.9,26.0,<1